# Torsional profiles of CS(=O)(=O)N1C=CCC1, computed (gas phase, the rest relaxed at each angle, atoms numbered as in the SMILES, hydrogens last, machine-learned potential, ±0.004 eV)

{"c1_s2_n5_c6_angle_degrees": 0, "energy_ev": 0.332}
{"c1_s2_n5_c6_angle_degrees": 30, "energy_ev": 0.164}
{"c1_s2_n5_c6_angle_degrees": 60, "energy_ev": 0.002}
{"c1_s2_n5_c6_angle_degrees": 90, "energy_ev": 0.031}
{"c1_s2_n5_c6_angle_degrees": 120, "energy_ev": 0.042}
{"c1_s2_n5_c6_angle_degrees": 150, "energy_ev": 0.043}
{"c1_s2_n5_c6_angle_degrees": 180, "energy_ev": 0.130}
{"c1_s2_n5_c6_angle_degrees": 210, "energy_ev": 0.043}
{"c1_s2_n5_c6_angle_degrees": 240, "energy_ev": 0.042}
{"c1_s2_n5_c6_angle_degrees": 270, "energy_ev": 0.031}
{"c1_s2_n5_c6_angle_degrees": 300, "energy_ev": 0.002}
{"c1_s2_n5_c6_angle_degrees": 330, "energy_ev": 0.164}